Reaction energies (calculated, isolated molecules, 298.15 K, from a machine-learned potential, ±0.6 kcal/mol)

reaction	heat of reaction (kcal/mol)	ΔG (kcal/mol)
Fc1cocc1C1CC1 + [H][H] = CC(C)c1cocc1F	-37.7	-29.6
Fc1cocc1F + ClCl = Fc1coc(Cl)c1F + Cl	-24.9	-25.0
N#Cc1ccoc1 + C = C#N + Cc1ccoc1	8.3	7.7
N#Cc1cocc1CN + ClCl = N#Cc1cocc1C(N)Cl + Cl	-32.5	-31.6
N#Cc1cocc1CO + ClCl = N#Cc1coc(Cl)c1CO + Cl	-25.9	-25.3
N#Cc1cocc1N + O[N+](=O)[O-] = N#Cc1coc([N+](=O)[O-])c1N + O	-29.6	-28.0